## Calculated electron affinities of radicals (isolated molecules, 298.15 K, machine-learned potential, ±0.5 kcal/mol)

radical: anion | electron affinity (kcal/mol)
N#CC1CCN([NH])C1: N#CC1CCN([NH-])C1 | 16.4
N#C[C]1CCN(N)C1: N#C[C-]1CCN(N)C1 | 32.7
N#C[C](Cl)CC1CC1: N#C[C-](Cl)CC1CC1 | 40.8
C=C(C=CB([O])O)OC: C=C(C=CB([O-])O)OC | 72.4